Calculated positions (Å) and forces (eV/Å, ±0.009), distorted molecules. Atoms in the order of the SMILES, hydrogens last

**CCO/C=C\c1cccs1**

Energy above the relaxed shape: 0.298 eV

atom	x (Å)	y (Å)	z (Å)	Fx (eV/Å)	Fy (eV/Å)	Fz (eV/Å)
C1	2.506	0.687	2.220	0.251	2.145	0.061
C2	2.272	1.220	0.825	0.408	0.268	-0.369
O3	0.990	0.763	0.398	0.020	0.093	0.417
C4	0.558	1.280	-0.761	-0.020	-0.112	-1.364
C5	-0.474	0.735	-1.448	0.515	1.145	0.079
C6	-1.277	-0.351	-0.997	-1.096	-1.183	0.188
C7	-2.369	-0.896	-1.660	0.835	0.999	-0.561
C8	-2.954	-1.984	-1.002	-2.747	-0.586	-2.740
C9	-2.369	-2.303	0.123	1.572	-1.184	3.891
S10	-1.041	-1.237	0.487	-0.151	-0.190	-0.209
H11	2.484	-0.358	2.232	-0.277	-1.504	0.107
H12	3.490	1.010	2.573	-0.046	-0.042	-0.130
H13	1.777	1.140	2.898	-0.004	-0.414	-0.061
H14	2.292	2.338	0.792	0.045	-0.814	0.053
H15	3.035	0.820	0.123	-0.358	0.331	0.322
H16	1.147	2.082	-1.220	-0.206	-0.164	0.400
H17	-0.761	1.233	-2.384	0.147	-0.330	0.469
H18	-2.678	-0.514	-2.627	-0.077	-0.054	0.138
H19	-3.840	-2.540	-1.392	0.907	0.607	0.310
H20	-2.625	-3.104	0.866	0.283	0.988	-0.998

**CC(=O)N/C=C\C=O**

Energy above the relaxed shape: 2.065 eV

atom	x (Å)	y (Å)	z (Å)	Fx (eV/Å)	Fy (eV/Å)	Fz (eV/Å)
C1	-1.982	0.107	-1.734	4.519	0.162	-3.603
C2	-1.586	-0.061	-0.333	2.467	1.713	-4.469
O3	-2.386	-0.042	0.465	-7.122	-0.968	6.874
N4	-0.314	0.106	0.013	2.614	-1.444	1.407
C5	0.125	-0.257	1.334	2.674	1.725	-3.436
C6	1.448	-0.245	1.620	2.293	0.820	0.777
C7	2.663	0.108	0.613	-6.293	-1.729	-0.001
O8	2.361	0.231	-0.573	1.743	0.322	1.139
H9	-1.018	0.629	-2.303	-2.209	-1.689	0.954
H10	-2.250	-0.825	-2.245	0.239	0.226	0.182
H11	-2.706	0.828	-1.929	-1.590	0.981	0.466
H12	0.348	0.073	-0.733	0.811	0.024	0.116
H13	-0.540	-0.288	2.114	-1.927	-0.394	1.173
H14	1.714	-0.314	2.728	-0.242	-0.146	-1.682
H15	3.585	0.031	1.101	2.023	0.396	0.100